Calculated positions (nm) and forces (kJ/mol/nm, ±9), distorted molecules. Atoms in the order of the SMILES, hydrogens last

## C=C[C@@H](O/C=C/COC)B(O)O

Energy above the relaxed shape: 1145.7 kJ/mol

atom x y z Fx Fy Fz
C1 0.3003 -0.0088 0.3252 12691 -10628 9216
C2 0.2164 0.0558 0.2778 -11680 7309 -9402
C3 0.1630 0.0062 0.1326 -1000 1368 218
O4 0.0100 0.0181 0.1359 2368 272 1026
C5 -0.0456 -0.0396 0.0313 -4416 3616 599
C6 -0.1673 0.0004 -0.0137 213 -1840 -1178
C7 -0.2463 -0.0841 -0.1346 1144 4665 7541
O8 -0.2797 0.0111 -0.2334 1623 -2801 2118
C9 -0.3588 -0.0839 -0.2928 23933 -651 -13648
B10 0.2194 0.1117 0.0028 3192 -9959 7741
O11 0.1508 0.1954 -0.0431 -6809 8680 -5176
O12 0.3450 0.0827 -0.0157 4698 3543 -3370
H13 0.3460 -0.1191 0.2906 -1402 3088 373
H14 0.3424 0.0100 0.4339 -623 -17 -2181
H15 0.1684 0.1507 0.3089 548 -779 125
H16 0.1824 -0.1035 0.1234 155 915 -21
H17 -0.0060 -0.1137 -0.0177 2968 -3996 -2154
H18 -0.2133 0.0763 0.0447 -804 654 -5
H19 -0.1845 -0.1689 -0.1348 988 -1151 -1955
H20 -0.3366 -0.1147 -0.0764 209 46 -767
H21 -0.2862 -0.1715 -0.3543 -2975 2069 2144
H22 -0.3662 0.0188 -0.4126 -492 -2662 1351
H23 -0.4358 -0.0709 -0.2777 -23395 1849 5020
H24 0.0553 0.2002 -0.0320 299 -190 212
H25 0.3884 0.1655 -0.0762 -1434 -3397 2171

Bond to hydrogen, length, relaxed length, force on H away from its neighbour:
C1–H13 0.1243 0.1082 -3359
C1–H14 0.1181 0.1081 -2233
C2–H15 0.1108 0.1084 -870
C3–H16 0.1118 0.1095 -869
C5–H17 0.0973 0.1086 5338
C6–H18 0.1062 0.1082 813
C7–H19 0.1049 0.1098 1516
C7–H20 0.1117 0.1097 -581
C9–H21 0.1293 0.1095 -4091
C9–H22 0.1580 0.1085 -2732
C9–H23 0.0795 0.1095 23904
O11–H24 0.0963 0.0961 -282
O12–H25 0.1114 0.0961 -4264

## CSC1C=CC=CC=C1

Energy above the relaxed shape: 134.7 kJ/mol

atom x y z Fx Fy Fz
C1 0.1403 0.1103 0.1321 -300 -36 387
S2 -0.0046 0.0612 0.2457 939 -361 -2153
C3 -0.1041 -0.0383 0.1095 2253 496 429
C4 -0.1548 0.0593 0.0128 -3033 247 3351
C5 -0.1112 0.0914 -0.1022 1875 2006 -7035
C6 0.0038 0.0366 -0.1849 -1513 1935 930
C7 0.0679 -0.0742 -0.1504 3687 -457 -3885
C8 0.0490 -0.1713 -0.0523 -3100 1360 4109
C9 -0.0281 -0.1612 0.0649 385 998 -1894
H10 0.1931 0.0201 0.0913 -563 728 570
H11 0.1047 0.1730 0.0465 145 -485 848
H12 0.2081 0.1694 0.1976 -412 -432 -544
H13 -0.1839 -0.0630 0.1702 -1547 -947 1176
H14 -0.2489 0.1158 0.0453 1371 -927 -196
H15 -0.1642 0.1693 -0.1693 495 -1068 1599
H16 0.0350 0.0975 -0.2748 -403 -880 1192
H17 0.1573 -0.0981 -0.2282 -1968 250 1836
H18 0.0906 -0.2630 -0.0627 1429 -2429 -607
H19 -0.0422 -0.2475 0.1289 260 4 -112

Bond to hydrogen, length, relaxed length, force on H away from its neighbour:
C1–H10 0.1122 0.1088 -1057
C1–H11 0.1119 0.1086 -966
C1–H12 0.1113 0.1088 -801
C3–H13 0.1033 0.1092 2113
C4–H14 0.1145 0.1083 -1640
C5–H15 0.1157 0.1084 -1874
C6–H16 0.1130 0.1082 -1534
C7–H17 0.1209 0.1083 -2686
C8–H18 0.1012 0.1084 2850
C9–H19 0.1084 0.1084 -103

## CC#CCOC(=O)/C=C\C

Energy above the relaxed shape: 33.3 kJ/mol

atom x y z Fx Fy Fz
C1 0.3777 0.3301 -0.0159 1145 280 -330
C2 0.2658 0.2493 0.0252 -1130 -1072 324
C3 0.1747 0.1745 0.0557 483 1148 -263
C4 0.0576 0.0991 0.0988 2506 -1898 -182
O5 0.0186 0.0147 -0.0092 -67 -70 -740
C6 -0.0842 -0.0665 0.0180 -685 -146 858
O7 -0.1362 -0.0684 0.1280 87 -89 -332
C8 -0.1243 -0.1465 -0.0989 -54 -370 -1469
C9 -0.2242 -0.2396 -0.1065 2158 1808 -366
C10 -0.3075 -0.2830 0.0030 -1553 -2671 -1307
H11 0.4734 0.2882 0.0210 -510 171 -116
H12 0.3705 0.4325 0.0221 -67 -181 -92
H13 0.3861 0.3343 -0.1258 -151 19 436
H14 -0.0209 0.1563 0.1313 -1822 1508 568
H15 0.0880 0.0346 0.1820 -173 85 7
H16 -0.0672 -0.1225 -0.1917 -490 -280 876
H17 -0.2351 -0.2855 -0.2036 -210 -100 -55
H18 -0.4129 -0.2646 -0.0195 8 7 -34
H19 -0.2990 -0.3954 0.0070 -136 942 246
H20 -0.2856 -0.2407 0.0937 663 909 1968

Bond to hydrogen, length, relaxed length, force on H away from its neighbour:
C1–H11 0.1108 0.1089 -544
C1–H12 0.1095 0.1088 -197
C1–H13 0.1103 0.1088 -445
C4–H14 0.1024 0.1089 2419
C4–H15 0.1096 0.1090 -93
C8–H16 0.1116 0.1080 -1040
C9–H17 0.1080 0.1085 113
C10–H18 0.1093 0.1091 0
C10–H19 0.1128 0.1092 -940
C10–H20 0.1024 0.1083 2259

## C#CC[C@@H]1CC[C@H]1Br

Energy above the relaxed shape: 57.2 kJ/mol

atom x y z Fx Fy Fz
C1 -0.1839 0.0242 -0.2295 -11 -6 11
C2 -0.1726 -0.0113 -0.1148 402 58 241
C3 -0.1550 -0.0535 0.0240 433 -258 1088
C4 -0.0146 -0.0288 0.0898 -487 2972 -9014
C5 0.0468 0.1165 0.0651 45 -629 1010
C6 0.1842 0.0485 0.0425 -119 11 -106
C7 0.1057 -0.0755 -0.0010 -177 -49 1216
Br8 0.1749 -0.2509 0.0434 179 -127 -54
H9 -0.1961 0.0547 -0.3305 -11 -6 1
H10 -0.1746 -0.1608 0.0314 -127 4 -59
H11 -0.2291 -0.0033 0.0863 -112 -34 -64
H12 -0.0085 -0.0590 0.1807 380 -1875 5609
H13 0.0118 0.1667 -0.0248 -238 -288 32
H14 0.0370 0.1827 0.1507 151 170 -41
H15 0.2527 0.0919 -0.0297 21 14 -17
H16 0.2355 0.0309 0.1368 0 -3 -3
H17 0.0866 -0.0769 -0.1080 -326 45 149

Bond to hydrogen, length, relaxed length, force on H away from its neighbour:
C1–H9 0.1062 0.1062 -1
C3–H10 0.1093 0.1093 15
C3–H11 0.1091 0.1091 24
C4–H12 0.0960 0.1091 5926
C5–H13 0.1088 0.1088 -83
C5–H14 0.1087 0.1087 58
C6–H15 0.1086 0.1086 30
C6–H16 0.1088 0.1088 -2
C7–H17 0.1087 0.1087 -90

## C=C(C)C[C@@H](O)[C@@H](O)C(=O)OC

Energy above the relaxed shape: 188.7 kJ/mol

atom x y z Fx Fy Fz
C1 0.1147 -0.1733 -0.1977 -3687 -4619 1649
C2 0.0347 -0.1962 -0.0870 2728 2380 -2223
C3 -0.0370 -0.3216 -0.0762 -3450 1486 3249
C4 0.0295 -0.0821 0.0233 -2174 -2538 -1999
C5 -0.1026 -0.0026 0.0025 -1392 -1805 3631
O6 -0.2275 -0.0864 0.0239 1867 977 -237
C7 -0.1147 0.1149 0.1031 4998 -4063 1364
O8 -0.1226 0.0611 0.2317 565 -90 1725
C9 0.0115 0.1926 0.1015 2045 2834 -275
O10 0.0897 0.2085 0.1952 -1250 -765 -1175
O11 0.0296 0.2575 -0.0172 -761 -893 583
C12 0.1464 0.3406 -0.0305 932 -4362 -3444
H13 0.1192 -0.2474 -0.2797 101 602 605
H14 0.1626 -0.0883 -0.2018 2555 4081 -599
H15 -0.1506 -0.2949 -0.0654 1758 -711 -562
H16 -0.0174 -0.3648 0.0218 169 -295 127
H17 -0.0180 -0.3920 -0.1484 386 -1287 -1777
H18 0.0302 -0.1447 0.1132 81 1037 460
H19 0.1109 -0.0143 0.0088 712 91 217
H20 -0.1157 0.0339 -0.0921 48 684 -2488
H21 -0.2286 -0.1083 0.1181 122 187 -137
H22 -0.1921 0.1697 0.0816 -4196 3027 -1109
H23 -0.0391 0.0843 0.2840 -1529 -242 -1266
H24 0.1395 0.4147 0.0357 77 3000 2242
H25 0.2354 0.2722 -0.0126 -824 1186 -85
H26 0.1443 0.3679 -0.1404 120 97 1519

Bond to hydrogen, length, relaxed length, force on H away from its neighbour:
C1–H13 0.1106 0.1081 -848
C1–H14 0.0977 0.1083 4831
C3–H15 0.1172 0.1089 -1918
C3–H16 0.1089 0.1092 262
C3–H17 0.1026 0.1089 2205
C4–H18 0.1096 0.1094 -215
C4–H19 0.1069 0.1093 570
C5–H20 0.1022 0.1089 2540
O6–H21 0.0967 0.0962 -177
C7–H22 0.0972 0.1093 5291
O8–H23 0.1012 0.0966 -1971
C12–H24 0.0996 0.1086 3717
C12–H25 0.1137 0.1087 -1372
C12–H26 0.1133 0.1083 -1453

## C=C(C)[C@@H]1C(=O)N[C@H]1N

Energy above the relaxed shape: 95.2 kJ/mol

atom x y z Fx Fy Fz
C1 0.0595 0.0752 -0.1854 1445 640 -3114
C2 0.0972 0.0563 -0.0605 -368 659 1169
C3 0.2380 0.0847 -0.0033 -2091 -4763 -4001
C4 -0.0040 0.0186 0.0416 -374 -464 1967
C5 0.0202 -0.1197 0.1099 2273 -1507 707
O6 0.1170 -0.1818 0.1557 -1541 1373 -774
N7 -0.1075 -0.1593 0.0911 -889 864 -360
C8 -0.1456 -0.0416 0.0103 1450 -783 -2574
N9 -0.2566 0.0335 0.0450 986 1998 2442
H10 -0.0418 0.0617 -0.2308 1016 67 771
H11 0.1439 0.1063 -0.2607 -1765 -523 1281
H12 0.2957 0.1070 -0.0886 1089 306 -696
H13 0.2346 0.1584 0.0596 -62 3889 3612
H14 0.2656 -0.0105 0.0395 578 27 452
H15 -0.0112 0.0954 0.1236 31 -465 -768
H16 -0.1532 -0.2480 0.0868 255 -521 281
H17 -0.1468 -0.0699 -0.1014 -331 382 1578
H18 -0.3451 0.0008 0.0215 -1372 -823 -424
H19 -0.2517 0.0597 0.1468 -331 -359 -1551

Bond to hydrogen, length, relaxed length, force on H away from its neighbour:
C1–H10 0.1118 0.1080 -1241
C1–H11 0.1173 0.1082 -2231
C3–H12 0.1054 0.1088 1225
C3–H13 0.0970 0.1092 5302
C3–H14 0.1080 0.1090 303
C4–H15 0.1126 0.1092 -879
N7–H16 0.0999 0.1007 334
C8–H17 0.1152 0.1087 -1620
N9–H18 0.0972 0.1009 1628
N9–H19 0.1052 0.1012 -1605